A distorted molecule, calculated positions (nm) and forces (kJ/mol/nm, ±9). Atoms in the order of the SMILES, hydrogens last

C[C@H](CC(C)(C)C)OO

Energy above the relaxed shape: 1052.9 kJ/mol

25
positions, forces
C 0.0219 -0.1462 0.2345 -10898 648 4071
C -0.0578 -0.0926 0.1217 4382 674 -7291
C 0.0530 0.0308 0.0597 -4454 320 1545
C 0.0491 0.0509 -0.1029 -7069 18580 13673
C -0.0875 0.0832 -0.1219 -2139 5239 -5835
C 0.1018 -0.0445 -0.1502 12151 -15590 -12395
C 0.1151 0.2050 -0.1123 2175 -2946 -1949
O -0.1930 -0.0418 0.1197 11078 9965 -914
O -0.2576 -0.1368 0.1564 -9374 -9243 1878
H 0.0307 -0.0627 0.3025 -88 -18 857
H -0.0515 -0.2408 0.2885 2024 2716 -1008
H 0.1065 -0.1854 0.2286 6900 -3155 -1933
H -0.0555 -0.1753 0.0237 -272 1807 2698
H 0.1454 0.0235 0.1047 2621 -1637 98
H 0.0315 0.1190 0.1309 -926 -340 -1680
H -0.1575 0.1576 -0.0748 1935 -30 172
H -0.1002 0.1151 -0.2543 344 -620 3308
H -0.1464 0.0077 -0.1233 -3546 -5478 -8
H 0.2122 -0.0547 -0.1167 -1529 -225 -303
H 0.0599 -0.1495 -0.1578 13 1331 593
H 0.1275 -0.0240 -0.2739 -805 -513 2469
H 0.1099 0.2212 -0.2276 520 214 1911
H 0.2234 0.1945 -0.0709 -1588 518 -995
H 0.0616 0.2816 -0.0585 -351 -201 128
H -0.3139 -0.1339 0.0771 -1105 -2018 908